Tautomers, computed (isolated molecules, 298.15 K, ±3 kJ/mol)

tautomer A: tautomer B; ΔH (A to B) (kJ/mol); ΔG (A to B) (kJ/mol); B at equilibrium (%)
CC(C)(C)COC(O)=NCCc1ccccc1: CC(C)(C)COC(=O)NCCc1ccccc1; -84; -86; >99